## Calculated bond lengths and angles (gas phase, atoms numbered as in the SMILES, hydrogens last)

### CN(C)[C@H]1CC[C@@H](C(=O)O)[C@H](CO)C1

| bond | length (Å) |
| --- | --- |
| C1-N2 | 1.456 |
| N2-C3 | 1.455 |
| N2-C4 | 1.467 |
| C4-C5 | 1.527 |
| C5-C6 | 1.524 |
| C6-C7 | 1.528 |
| C7-C8 | 1.512 |
| C8=O9 | 1.204 |
| C8-O10 | 1.351 |
| C7-C11 | 1.528 |
| C11-C12 | 1.524 |
| C12-O13 | 1.420 |
| C11-C14 | 1.532 |
| C14-C4 | 1.531 |

| angle | value (degrees) |
| --- | --- |
| C1-N2-C3 | 108.4 |
| C1-N2-C4 | 111.6 |
| C3-N2-C4 | 111.7 |
| N2-C4-C5 | 111.1 |
| N2-C4-C14 | 110.3 |
| C5-C4-C14 | 109.1 |
| C4-C5-C6 | 111.9 |
| C5-C6-C7 | 111.8 |
| C6-C7-C8 | 112.3 |
| C6-C7-C11 | 111.1 |
| C8-C7-C11 | 110.5 |
| C7-C8-O9 | 125.9 |
| C7-C8-O10 | 112.4 |
| O9-C8-O10 | 121.7 |

### CN(C)[C@H]1CC[C@H](O)C[C@@H]1C(C)(C)C

| bond | length (Å) |
| --- | --- |
| C1-N2 | 1.449 |
| N2-C3 | 1.451 |
| N2-C4 | 1.466 |
| C4-C5 | 1.535 |
| C5-C6 | 1.520 |
| C6-C7 | 1.509 |
| C7-O8 | 1.422 |
| C7-C9 | 1.520 |
| C9-C10 | 1.538 |
| C10-C11 | 1.561 |
| C11-C12 | 1.533 |
| C11-C13 | 1.532 |
| C11-C14 | 1.529 |
| C10-C4 | 1.545 |

| angle | value (degrees) |
| --- | --- |
| C1-N2-C3 | 110.4 |
| C1-N2-C4 | 112.4 |
| C3-N2-C4 | 114.1 |
| N2-C4-C5 | 113.1 |
| N2-C4-C10 | 113.8 |
| C5-C4-C10 | 110.6 |
| C4-C5-C6 | 111.8 |
| C5-C6-C7 | 109.1 |
| C6-C7-O8 | 107.5 |
| C6-C7-C9 | 111.1 |
| O8-C7-C9 | 111.4 |
| C7-C9-C10 | 113.6 |
| C9-C10-C11 | 112.0 |
| C9-C10-C4 | 107.2 |